**Conformers (calculated, isolated molecules, atoms numbered as in the SMILES, hydrogens last, machine-learned potential, ±0.1 kcal/mol)**

COC(=O)NC(=O)NO:

conformer: shape | relative energy (kcal/mol)
1: C1-O2-C3-O4 0°; O2-C3-N5-C6 177°; C3-N5-C6-O7 -169°; N5-C6-N8-O9 -170°; C6-N8-O9-H15 -8°; hydrogen bond N8-H···O4 2.00 Å; hydrogen bond O9-H···O7 1.99 Å | 0.00
2: C1-O2-C3-O4 1°; O2-C3-N5-C6 -166°; C3-N5-C6-O7 147°; N5-C6-N8-O9 -38°; C6-N8-O9-H15 89°; hydrogen bond O9-H···O4 1.86 Å | 2.64
3: C1-O2-C3-O4 -1°; O2-C3-N5-C6 -1°; C3-N5-C6-O7 174°; N5-C6-N8-O9 169°; C6-N8-O9-H15 9°; hydrogen bond O9-H···O7 1.95 Å | 3.69

COCC/C=C/C(C)C:

1: C1-O2-C3-C4 -178°; O2-C3-C4-C5 64°; C3-C4-C5-C6 120°; C5-C6-C7-C8 119° | 0.00
2: C1-O2-C3-C4 180°; O2-C3-C4-C5 178°; C3-C4-C5-C6 115°; C5-C6-C7-C8 120° | 0.07
3: C1-O2-C3-C4 -178°; O2-C3-C4-C5 63°; C3-C4-C5-C6 118°; C5-C6-C7-C8 -2° | 0.26
4: C1-O2-C3-C4 -178°; O2-C3-C4-C5 64°; C3-C4-C5-C6 122°; C5-C6-C7-C8 -121° | 0.29
5: C1-O2-C3-C4 -179°; O2-C3-C4-C5 -176°; C3-C4-C5-C6 -114°; C5-C6-C7-C8 -123° | 0.36

CC(=O)Oc1cccc(S(=O)(=O)NCCl)c1:

1: C1-C2-O4-C5 180°; C2-O4-C5-C6 57°; C8-C9-S10-O11 -150°; C9-S10-N13-C14 -71°; S10-N13-C14-Cl15 86° | 0.00
2: C1-C2-O4-C5 -180°; C2-O4-C5-C6 58°; C8-C9-S10-O11 150°; C9-S10-N13-C14 73°; S10-N13-C14-Cl15 -86° | 0.02
3: C1-C2-O4-C5 180°; C2-O4-C5-C6 126°; C8-C9-S10-O11 17°; C9-S10-N13-C14 -66°; S10-N13-C14-Cl15 -159° | 2.09
4: C1-C2-O4-C5 -180°; C2-O4-C5-C6 -64°; C8-C9-S10-O11 -160°; C9-S10-N13-C14 68°; S10-N13-C14-Cl15 145° | 3.02
5: C1-C2-O4-C5 -179°; C2-O4-C5-C6 -126°; C8-C9-S10-O11 -165°; C9-S10-N13-C14 82°; S10-N13-C14-Cl15 -166° | 3.13

NC(=O)[C@@H]1CCCNN([C@H](CCO)NOC(F)(F)F)C1:

1: H21-N1-C2-O3 175°; N1-C2-C4-C5 -102°; N8-N9-C10-C11 -143°; N9-C10-C11-C12 -60°; C10-C11-C12-O13 -57°; hydrogen bond N14-H···O13 2.22 Å | 0.00
2: H21-N1-C2-O3 173°; N1-C2-C4-C5 29°; N8-N9-C10-C11 38°; N9-C10-C11-C12 66°; C10-C11-C12-O13 -75°; hydrogen bond N8-H···O13 2.22 Å | 0.89
3: H21-N1-C2-O3 168°; N1-C2-C4-C5 -152°; N8-N9-C10-C11 -81°; N9-C10-C11-C12 171°; C10-C11-C12-O13 -50° | 0.98
4: H21-N1-C2-O3 3°; N1-C2-C4-C5 68°; N8-N9-C10-C11 56°; N9-C10-C11-C12 51°; C10-C11-C12-O13 170° | 1.39
5: H21-N1-C2-O3 -2°; N1-C2-C4-C5 -92°; N8-N9-C10-C11 70°; N9-C10-C11-C12 176°; C10-C11-C12-O13 -178° | 1.49

N#C[C@@H]1CCC(=O)[C@@H](CO)C1:

1: C6-C8-C9-O10 62°; C8-C9-O10-H20 -70°; hydrogen bond O10-H···O7 2.17 Å | 0.00
2: C6-C8-C9-O10 -63°; C8-C9-O10-H20 67°; hydrogen bond O10-H···O7 2.15 Å | 0.65
3: C6-C8-C9-O10 -178°; C8-C9-O10-H20 177° | 2.56
4: C6-C8-C9-O10 -179°; C8-C9-O10-H20 76° | 2.91
5: C6-C8-C9-O10 65°; C8-C9-O10-H20 -178° | 3.93

N#C[C@@H]1CCC(=O)[C@H](CO)C1:

1: C6-C8-C9-O10 63°; C8-C9-O10-H20 -67°; hydrogen bond O10-H···O7 2.15 Å | 0.00
2: C6-C8-C9-O10 -62°; C8-C9-O10-H20 71°; hydrogen bond O10-H···O7 2.19 Å | 0.04
3: C6-C8-C9-O10 176°; C8-C9-O10-H20 -180° | 1.91
4: C6-C8-C9-O10 178°; C8-C9-O10-H20 -84° | 2.92